Conformers of CCC[C@@](C)(CNO)[C@H]1Cc2nc[nH]c2[C@@H](F)C1 (computed, gas phase, atoms numbered as in the SMILES, hydrogens last, ±0.4 kJ/mol)

conformer  shape                                                                                        energy above the lowest (kJ/mol)
1          C1-C2-C3-C4 175°; C2-C3-C4-C5 -69°; C3-C4-C6-N7 173°; C4-C6-N7-O8 171°; C6-N7-O8-H32 126°    0.00
2          C1-C2-C3-C4 179°; C2-C3-C4-C5 65°; C3-C4-C6-N7 64°; C4-C6-N7-O8 -176°; C6-N7-O8-H32 126°     1.98
3          C1-C2-C3-C4 178°; C2-C3-C4-C5 33°; C3-C4-C6-N7 60°; C4-C6-N7-O8 95°; C6-N7-O8-H32 -134°      2.92
4          C1-C2-C3-C4 175°; C2-C3-C4-C5 -72°; C3-C4-C6-N7 -90°; C4-C6-N7-O8 174°; C6-N7-O8-H32 125°    4.47
5          C1-C2-C3-C4 -170°; C2-C3-C4-C5 70°; C3-C4-C6-N7 -174°; C4-C6-N7-O8 -76°; C6-N7-O8-H32 -123°  6.78